**Reaction energies (computed, isolated molecules, 298.15 K, machine-learned potential, ±0.05 eV)**

reaction	reaction enthalpy (eV)	Gibbs energy of reaction (eV)	log10 K
CCN + CNC(=O)c1cc(COc2cc(F)ncn2)n[nH]1 ⇌ NCCNC(=O)c1cc(COc2cc(F)ncn2)n[nH]1 + C	-0.213	-0.062	1.0
NCCN + O=C(O)c1cc(COc2cc(F)ncn2)n[nH]1 ⇌ NCCNC(=O)c1cc(COc2cc(F)ncn2)n[nH]1 + O	-0.331	-0.252	4.3
NCCNC(=O)c1[nH]nc(COc2cc(F)ncn2)c1Cl + Cl ⇌ NCCNC(=O)c1cc(COc2cc(F)ncn2)n[nH]1 + ClCl	1.193	1.164	-19.7
NCC(Cl)NC(=O)c1cc(COc2cc(F)ncn2)n[nH]1 + Cl ⇌ NCCNC(=O)c1cc(COc2cc(F)ncn2)n[nH]1 + ClCl	1.441	1.395	-23.6
NC(Cl)CNC(=O)c1cc(COc2cc(F)ncn2)n[nH]1 + Cl ⇌ NCCNC(=O)c1cc(COc2cc(F)ncn2)n[nH]1 + ClCl	1.549	1.530	-25.9
COc1cc(F)ncn1 + Cc1cc(C(=O)NCCN)[nH]n1 ⇌ NCCNC(=O)c1cc(COc2cc(F)ncn2)n[nH]1 + C	-0.080	0.106	-1.8
NCCNC(=O)c1[nH]nc(COc2cc(F)ncn2)c1[N+](=O)[O-] + O ⇌ NCCNC(=O)c1cc(COc2cc(F)ncn2)n[nH]1 + O[N+](=O)[O-]	1.214	1.119	-18.9
NCCNC(=O)c1cc(COc2cc(F)nc(Cl)n2)n[nH]1 + Cl ⇌ NCCNC(=O)c1cc(COc2cc(F)ncn2)n[nH]1 + ClCl	1.399	1.361	-23.0